Conformers (calculated, gas phase, atoms numbered as in the SMILES, hydrogens last, machine-learned potential, ±0.1 kcal/mol)

**NCOCCc1cccs1**

conformer: shape | ΔE (kcal/mol)
1: H11-N1-C2-O3 59°; N1-C2-O3-C4 180°; C2-O3-C4-C5 179°; O3-C4-C5-C6 179°; C4-C5-C6-C7 -97° | 0.00
2: H11-N1-C2-O3 -60°; N1-C2-O3-C4 180°; C2-O3-C4-C5 174°; O3-C4-C5-C6 -68°; C4-C5-C6-C7 78° | 0.32
3: H11-N1-C2-O3 -51°; N1-C2-O3-C4 -76°; C2-O3-C4-C5 157°; O3-C4-C5-C6 -69°; C4-C5-C6-C7 81° | 0.49
4: H11-N1-C2-O3 -68°; N1-C2-O3-C4 74°; C2-O3-C4-C5 -177°; O3-C4-C5-C6 68°; C4-C5-C6-C7 -78° | 0.51
5: H11-N1-C2-O3 58°; N1-C2-O3-C4 -176°; C2-O3-C4-C5 -83°; O3-C4-C5-C6 -177°; C4-C5-C6-C7 94° | 1.17

**O=C(O[C@]12CCC[C@@]1(/N=C/c1ccncn1)CCC2)C1CCCC1**

1: O1-C2-O3-C4 -3°; C2-O3-C4-C5 62°; C7-C8-N9-C10 11°; N9-C10-C11-C12 -9°; O1-C2-C20-C21 97° | 0.00
2: O1-C2-O3-C4 -4°; C2-O3-C4-C5 61°; C7-C8-N9-C10 12°; N9-C10-C11-C12 -1°; O1-C2-C20-C21 53° | 1.37
3: O1-C2-O3-C4 4°; C2-O3-C4-C5 -59°; C7-C8-N9-C10 161°; N9-C10-C11-C12 3°; O1-C2-C20-C21 136° | 2.43
4: O1-C2-O3-C4 1°; C2-O3-C4-C5 60°; C7-C8-N9-C10 -175°; N9-C10-C11-C12 -5°; O1-C2-C20-C21 131° | 2.79
5: O1-C2-O3-C4 0°; C2-O3-C4-C5 -65°; C7-C8-N9-C10 -67°; N9-C10-C11-C12 0°; O1-C2-C20-C21 26° | 3.73